Computed conformers (isolated molecules, atoms numbered as in the SMILES, hydrogens last, machine-learned potential, ±0.4 kJ/mol)

CSC/N=C\COC(C)=O:

conformer: shape | ΔE (kJ/mol)
- 1: C1-S2-C3-N4 65°; S2-C3-N4-C5 73°; N4-C5-C6-O7 131°; C5-C6-O7-C8 -79°; C6-O7-C8-C9 179° | 0.0
- 2: C1-S2-C3-N4 63°; S2-C3-N4-C5 86°; N4-C5-C6-O7 -178°; C5-C6-O7-C8 -176°; C6-O7-C8-C9 -178° | 2.0
- 3: C1-S2-C3-N4 62°; S2-C3-N4-C5 88°; N4-C5-C6-O7 70°; C5-C6-O7-C8 70°; C6-O7-C8-C9 -179° | 5.7
- 4: C1-S2-C3-N4 177°; S2-C3-N4-C5 77°; N4-C5-C6-O7 129°; C5-C6-O7-C8 -80°; C6-O7-C8-C9 177° | 7.3
- 5: C1-S2-C3-N4 62°; S2-C3-N4-C5 92°; N4-C5-C6-O7 78°; C5-C6-O7-C8 177°; C6-O7-C8-C9 179° | 9.9

CC[C@@H]1CCC[C@H]1c1ccccc1:

- 1: C1-C2-C3-C4 -63°; C6-C7-C8-C9 62° | 0.0
- 2: C1-C2-C3-C4 -64°; C6-C7-C8-C9 59° | 0.0
- 3: C1-C2-C3-C4 -179°; C6-C7-C8-C9 67° | 2.8
- 4: C1-C2-C3-C4 -176°; C6-C7-C8-C9 63° | 3.9
- 5: C1-C2-C3-C4 54°; C6-C7-C8-C9 52° | 5.7

C#CCC[C@@H](Br)P(C)C:

- 1: C2-C3-C4-C5 59°; C3-C4-C5-Br6 64°; C4-C5-P7-C8 -174° | 0.0
- 2: C2-C3-C4-C5 178°; C3-C4-C5-Br6 64°; C4-C5-P7-C8 -175° | 3.2
- 3: C2-C3-C4-C5 -61°; C3-C4-C5-Br6 166°; C4-C5-P7-C8 -178° | 3.8
- 4: C2-C3-C4-C5 60°; C3-C4-C5-Br6 65°; C4-C5-P7-C8 172° | 3.8
- 5: C2-C3-C4-C5 -177°; C3-C4-C5-Br6 169°; C4-C5-P7-C8 -177° | 6.6